Vibrations of C=CO[C@@H](/C=C/c1ccc(C#N)cc1)CO, C13H13NO2, calculated (gas phase, harmonic)

Frequencies (harmonic, cm-1): 16, 35, 54, 68, 84, 122, 134, 149, 192, 203, 231, 258, 281, 350, 388, 406, 414, 458, 482, 509, 548, 556, 587, 626, 657, 710, 732, 740, 826, 840, 841, 849, 868, 877, 974, 989, 989, 991, 996, 1038, 1052, 1094, 1120, 1127, 1138, 1198, 1220, 1225, 1232, 1241, 1270, 1310, 1323, 1331, 1347, 1360, 1386, 1392, 1433, 1443, 1448, 1505, 1547, 1605, 1657, 1682, 1705, 2280, 3015, 3041, 3119, 3135, 3163, 3184, 3185, 3197, 3208, 3211, 3213, 3280, 3820
Zero-point energy: 607 kJ/mol
Entropy at 298.15 K (vibrations below 60 cm^-1 counted as 60): 528.5 J/(mol K)
Rotational constants (GHz): 1.357, 0.187, 0.178